Enthalpies of homolysis of CSCSCC(C)=O, calculated (gas phase, 298.15 K, from a machine-learned potential, ±0.5 kcal/mol):

bond	radicals formed	enthalpy of homolysis (kcal/mol)
C-S	[CH3] (methyl radical) + CC(=O)CSC[S]	75.0
C-S	C[S] + [CH2]SCC(C)=O	67.4
C-S	[CH2]SC + CC(=O)C[S]	68.9
C-S	CSC[S] + [CH2]C(C)=O	69.0
C-C	[CH2]SCSC + C[C]=O (acetyl radical)	77.1
C-C	CSCSC[C]=O + [CH3] (methyl radical)	84.8
C-H	[CH2]SCSCC(C)=O + [H] (hydrogen atom)	94.5
C-H	CS[CH]SCC(C)=O + [H] (hydrogen atom)	90.6
C-H	CSCS[CH]C(C)=O + [H] (hydrogen atom)	87.3
C-H	[CH2]C(=O)CSCSC + [H] (hydrogen atom)	96.2